Conformers (computed, gas phase, atoms numbered as in the SMILES, hydrogens last, machine-learned potential, ±0.1 kcal/mol):

**FC(F)/N=C/C=C\c1ccc(C(F)(F)F)cc1**

conformer: shape | energy above the lowest (kcal/mol)
1: F1-C2-N4-C5 -128°; N4-C5-C6-C7 -174°; C6-C7-C8-C9 42°; C10-C11-C12-F13 -27° | 0.00
2: F1-C2-N4-C5 -130°; N4-C5-C6-C7 -174°; C6-C7-C8-C9 -140°; C10-C11-C12-F13 172° | 0.00
3: F1-C2-N4-C5 129°; N4-C5-C6-C7 -27°; C6-C7-C8-C9 35°; C10-C11-C12-F13 89° | 4.26
4: F1-C2-N4-C5 7°; N4-C5-C6-C7 19°; C6-C7-C8-C9 -148°; C10-C11-C12-F13 -141° | 4.32
5: F1-C2-N4-C5 -126°; N4-C5-C6-C7 -17°; C6-C7-C8-C9 -37°; C10-C11-C12-F13 -96° | 4.34

**F/C=C\C=N\C1CC1**

1: C2-C3-C4-N5 180°; C4-N5-C6-C7 -145° | 0.00
2: C2-C3-C4-N5 -180°; C4-N5-C6-C7 36° | 3.31
3: C2-C3-C4-N5 0°; C4-N5-C6-C7 146° | 4.29

**F/C=C/C=N/[C@H]1CO1**

1: C2-C3-C4-N5 180°; C4-N5-C6-C7 -78° | 0.00
2: C2-C3-C4-N5 180°; C4-N5-C6-C7 151° | 1.71
3: C2-C3-C4-N5 -4°; C4-N5-C6-C7 -78° | 2.27

**F/C=C/C=N\[C@H]1CO1**

1: C2-C3-C4-N5 -178°; C4-N5-C6-C7 -98° | 0.00
2: C2-C3-C4-N5 180°; C4-N5-C6-C7 134° | 1.53
3: C2-C3-C4-N5 32°; C4-N5-C6-C7 -157° | 3.26